Computed vibrations (gas phase, harmonic)

**C/N=C(/C)N, C3H8N2**

Frequencies (harmonic, cm-1): 132, 178, 250, 307, 409, 437, 447, 585, 619, 856, 991, 1038, 1058, 1110, 1130, 1215, 1347, 1419, 1438, 1488, 1495, 1501, 1519, 1652, 1733, 2976, 3036, 3042, 3107, 3130, 3171, 3595, 3709
Zero-point energy: 71.6 kcal/mol
Entropy at 298.15 K (vibrations below 60 cm^-1 counted as 60): 321.2 J/(mol K)
Rotational constants (GHz): 9.417, 4.014, 2.921

**C/N=C(\C)N, C3H8N2**

Frequencies (harmonic, cm-1): 56, 119, 262, 297, 398, 450, 523, 573, 654, 824, 1008, 1028, 1051, 1111, 1139, 1237, 1367, 1414, 1445, 1486, 1494, 1502, 1522, 1636, 1729, 2997, 3049, 3052, 3119, 3124, 3142, 3566, 3687
Zero-point energy: 71.6 kcal/mol
Entropy at 298.15 K (vibrations below 60 cm^-1 counted as 60): 330.0 J/(mol K)
Rotational constants (GHz): 8.756, 4.137, 2.919

**C/N=C(/C)N(C)C, C5H12N2**

Frequencies (harmonic, cm-1): 75, 146, 178, 233, 251, 255, 279, 302, 347, 399, 446, 606, 622, 722, 944, 1012, 1052, 1081, 1088, 1119, 1126, 1163, 1176, 1212, 1272, 1358, 1410, 1432, 1448, 1475, 1480, 1489, 1495, 1506, 1511, 1514, 1516, 1530, 1705, 2976, 2980, 3008, 3042, 3076, 3083, 3087, 3107, 3108, 3138, 3165, 3172
Zero-point energy: 107.1 kcal/mol
Entropy at 298.15 K (vibrations below 60 cm^-1 counted as 60): 374.9 J/(mol K)
Rotational constants (GHz): 3.363, 2.377, 1.622

**C/N=C(\C)N(C)C, C5H12N2**

Frequencies (harmonic, cm-1): 66, 133, 150, 177, 196, 228, 259, 315, 379, 416, 493, 559, 589, 754, 927, 1030, 1050, 1081, 1089, 1112, 1126, 1156, 1177, 1227, 1298, 1391, 1418, 1443, 1446, 1474, 1482, 1490, 1493, 1503, 1509, 1518, 1525, 1536, 1695, 2980, 3000, 3006, 3050, 3060, 3096, 3097, 3118, 3123, 3154, 3160, 3162
Zero-point energy: 107.1 kcal/mol
Entropy at 298.15 K (vibrations below 60 cm^-1 counted as 60): 382.6 J/(mol K)
Rotational constants (GHz): 4.269, 1.986, 1.434